Enthalpies of homolysis (computed, gas phase, 298.15 K, some bonds left out, ±2 kJ/mol)

CC(=O)Nc1ccc(C2CC2)s1

bond: radicals formed | enthalpy of homolysis (kJ/mol)
C-C: CC(=O)Nc1cc[c]s1 + [CH]1CC1 | 490
C-H: CC(=O)Nc1[c]cc(C2CC2)s1 + hydrogen atom ([H]) | 485
C-H: CC(=O)Nc1c[c]c(C2CC2)s1 + hydrogen atom ([H]) | 482
C-N: CC([NH])=O + [c]1ccc(C2CC2)s1 | 468
C-H: CC(=O)Nc1ccc(C2[CH]C2)s1 + hydrogen atom ([H]) | 454
C-H: [CH2]C(=O)Nc1ccc(C2CC2)s1 + hydrogen atom ([H]) | 408
C-H: CC(=O)Nc1ccc([C]2CC2)s1 + hydrogen atom ([H]) | 394
C-C: methyl radical ([CH3]) + O=[C]Nc1ccc(C2CC2)s1 | 375
N-H: CC(=O)[N]c1ccc(C2CC2)s1 + hydrogen atom ([H]) | 346
C-N: acetyl radical (C[C]=O) + [NH]c1ccc(C2CC2)s1 | 308

O=C(O)c1cccnc1C(=O)OO

C-H: O=C(O)c1c[c]cnc1C(=O)OO + hydrogen atom ([H]) | 477
C-H: O=C(O)c1[c]ccnc1C(=O)OO + hydrogen atom ([H]) | 476
O-H: [O]C(=O)c1cccnc1C(=O)OO + hydrogen atom ([H]) | 466
C-O: O=[C]c1cccnc1C(=O)OO + hydroxyl radical ([OH]) | 459
C-H: O=C(O)c1cc[c]nc1C(=O)OO + hydrogen atom ([H]) | 455
C-C: O=[C]O + O=C(OO)c1[c]cccn1 | 429
O-H: [O]OC(=O)c1ncccc1C(=O)O + hydrogen atom ([H]) | 401
C-O: O=[C]c1ncccc1C(=O)O + [O]O | 318
O-O: [O]C(=O)c1ncccc1C(=O)O + hydroxyl radical ([OH]) | 195